# Electron affinities of radicals (computed, isolated molecules, 298.15 K, from a machine-learned potential, ±0.5 kcal/mol)

radical	anion	electron affinity (kcal/mol)
[NH]C(=O)CCO[N+](=O)[O-]	[NH-]C(=O)CCO[N+](=O)[O-]	76.5